## Enthalpies of homolysis of C=CCC=Cc1cccc(C(=O)OC)c1 (computed, isolated molecules, 298.15 K, ±0.03 eV)

bond: radicals formed | enthalpy of homolysis (eV)
C-C: [CH]=CCC=C + COC(=O)c1c[c]ccc1 | 5.077
C-H: C=CCC=Cc1cc[c]c(C(=O)OC)c1 + [H] | 4.945
C-H: C=CCC=Cc1[c]c(C(=O)OC)ccc1 + [H] | 4.941
C-H: C=CCC=Cc1c[c]cc(C(=O)OC)c1 + [H] | 4.891
C-H: C=CCC=Cc1[c]ccc(C(=O)OC)c1 + [H] | 4.866
C-H: [CH]=CCC=Cc1cccc(C(=O)OC)c1 + [H] | 4.839
C-H: C=CC[C]=Cc1cccc(C(=O)OC)c1 + [H] | 4.702
C-H: C=[C]CC=Cc1cccc(C(=O)OC)c1 + [H] | 4.684
C-C: C=CCC=Cc1c[c]ccc1 + CO[C]=O | 4.670
C-H: C=CCC=[C]c1cccc(C(=O)OC)c1 + [H] | 4.535
C-O: C=CCC=Cc1cccc([C]=O)c1 + C[O] | 4.359
C-H: [CH2]OC(=O)c1cccc(C=CCC=C)c1 + [H] | 4.299
C-O: C=CCC=Cc1cccc(C([O])=O)c1 + [CH3] | 3.791
C-C: [CH2]C=C + [CH]=Cc1cccc(C(=O)OC)c1 | 3.743
C-C: [CH]=C + [CH2]C=Cc1cccc(C(=O)OC)c1 | 3.528
C-H: C=C[CH]C=Cc1cccc(C(=O)OC)c1 + [H] | 3.139